Calculated positions (Å) and forces (kJ/mol/Å, ±0.9), distorted molecules. Atoms in the order of the SMILES, hydrogens last

# FC(F)(F)/C=C/C=C/C=C/Oc1ccccc1

Energy above the relaxed shape: 258.8 kJ/mol

atom x y z Fx Fy Fz
F1 3.629 -1.440 -5.072 -0.5 -1.1 0.0
C2 3.591 -2.696 -4.617 1.5 2.8 -3.8
F3 4.858 -3.073 -4.385 -0.8 -0.1 1.2
F4 3.145 -3.467 -5.621 -0.9 0.2 2.5
C5 2.751 -2.845 -3.399 -2.6 -5.1 5.9
C6 2.087 -1.824 -2.846 -1.4 11.4 -2.0
C7 1.275 -1.942 -1.658 -26.6 -21.0 45.6
C8 0.616 -0.893 -1.126 282.3 183.0 -470.0
C9 -0.165 -0.676 -0.093 59.1 -1288.4 417.6
C10 -0.833 0.119 0.535 -395.3 801.3 246.7
O11 -1.667 0.032 1.605 41.4 -89.5 -31.3
C12 -1.917 1.188 2.308 11.4 16.4 -3.1
C13 -3.159 1.282 2.922 -2.4 -6.9 -2.9
C14 -3.463 2.410 3.671 3.7 6.1 2.9
C15 -2.534 3.440 3.804 -3.8 -5.4 -1.3
C16 -1.293 3.327 3.192 1.7 -1.6 -1.5
C17 -0.971 2.197 2.444 -2.0 0.2 2.9
H18 2.720 -3.846 -2.990 0.0 0.9 -0.2
H19 2.156 -0.844 -3.303 -0.1 0.4 0.5
H20 1.205 -2.916 -1.185 -3.6 0.1 4.6
H21 0.698 0.073 -1.615 66.5 11.0 -99.2
H22 -0.303 -1.906 0.579 29.1 292.2 -155.4
H23 -0.765 1.094 0.067 -55.4 92.2 40.7
H24 -3.866 0.475 2.802 0.3 0.7 -0.1
H25 -4.429 2.487 4.149 0.7 -0.4 -1.0
H26 -2.776 4.319 4.383 -0.2 0.7 0.9
H27 -0.561 4.115 3.300 -0.1 -0.5 0.1
H28 0.006 2.096 1.995 -1.7 0.4 -0.1

Bond to hydrogen, length, relaxed length, force on H away from its neighbour:
C5–H18 1.082 1.082 -0.9
C6–H19 1.084 1.084 0.1
C7–H20 1.085 1.085 2.1
C8–H21 1.086 1.086 59.5
C9–H22 1.408 1.082 -332.2
C10–H23 1.084 1.084 61.9
C13–H24 1.080 1.080 -0.7
C14–H25 1.081 1.081 -1.1
C15–H26 1.080 1.080 1.1
C16–H27 1.081 1.081 -0.4
C17–H28 1.080 1.080 -1.5

# C/C=C\Cc1ccc(C)cc1

Energy above the relaxed shape: 168.3 kJ/mol

atom x y z Fx Fy Fz
C1 -1.114 -1.552 -3.416 126.0 72.4 -316.7
C2 -1.793 -1.870 -2.196 221.6 -0.1 356.8
C3 -1.186 -1.937 -0.962 -442.1 -37.9 74.9
C4 0.125 -1.634 -0.514 496.7 -501.2 -243.6
C5 0.410 -0.504 0.294 -177.4 179.7 -89.3
C6 -0.102 0.712 -0.128 61.8 284.7 41.3
C7 0.132 1.901 0.683 -266.5 69.1 -411.5
C8 0.745 1.857 1.880 138.8 -172.1 136.4
C9 0.978 3.080 2.677 15.9 -113.5 83.3
C10 1.224 0.591 2.299 -13.9 -74.1 -121.4
C11 1.057 -0.572 1.452 117.4 273.6 384.8
H12 -0.022 -1.346 -3.340 -78.0 -13.0 30.2
H13 -1.545 -0.652 -3.950 25.7 -88.7 56.5
H14 -1.177 -2.395 -4.157 -11.7 63.5 52.4
H15 -2.813 -2.045 -2.204 -173.3 -45.3 -19.2
H16 -1.824 -2.191 -0.023 42.6 34.8 -188.2
H17 0.790 -1.604 -1.453 -56.6 21.6 105.0
H18 0.609 -2.659 -0.005 -125.4 236.7 -88.8
H19 -0.509 0.822 -1.155 -0.3 -11.7 96.8
H20 -0.296 2.943 0.272 104.4 -235.8 89.3
H21 1.696 2.867 3.467 4.1 19.7 0.2
H22 0.056 3.353 3.131 -66.8 57.0 43.1
H23 1.334 3.848 2.054 40.9 110.9 -60.5
H24 1.769 0.472 3.242 -25.0 12.4 -35.2
H25 1.463 -1.449 1.845 40.8 -142.7 23.8

Bond to hydrogen, length, relaxed length, force on H away from its neighbour:
C1–H12 1.114 1.088 -76.8
C1–H13 1.132 1.091 -107.0
C1–H14 1.124 1.090 -81.5
C2–H15 1.035 1.085 178.6
C3–H16 1.163 1.083 -182.9
C4–H17 1.151 1.089 -117.8
C4–H18 1.243 1.092 -280.5
C6–H19 1.110 1.082 -90.6
C7–H20 1.199 1.083 -272.8
C9–H21 1.089 1.088 -1.0
C9–H22 1.063 1.091 91.0
C9–H23 1.051 1.089 130.7
C10–H24 1.096 1.083 -44.1
C11–H25 1.043 1.082 144.8

# O=P(O)(O)O/C=C/c1ccc(Cl)cc1

Energy above the relaxed shape: 480.2 kJ/mol

atom x y z Fx Fy Fz
O1 -3.713 -1.096 1.444 80.3 571.1 -272.4
P2 -3.581 0.484 0.916 -431.8 -1056.3 974.4
O3 -4.953 0.920 0.450 90.6 445.9 196.6
O4 -3.175 1.277 2.209 -129.8 -21.1 259.3
O5 -2.496 0.800 0.055 551.8 180.7 -578.4
C6 -1.273 0.125 0.016 210.7 -105.5 110.8
C7 -0.124 0.793 -0.399 -503.5 61.8 -94.8
C8 1.092 0.103 -0.589 123.5 -147.6 113.8
C9 2.170 0.876 -0.771 107.0 686.6 -147.4
C10 3.417 0.474 -0.871 645.4 -306.2 -42.0
C11 3.727 -0.958 -0.745 252.4 333.3 19.0
Cl12 5.405 -1.624 -0.690 -137.0 87.1 -31.0
C13 2.727 -1.769 -0.436 -100.9 -96.8 -20.5
C14 1.482 -1.232 -0.379 -698.4 -184.9 -39.0
H15 -5.358 0.427 -0.167 -208.2 -271.7 -310.3
H16 -3.492 0.772 3.064 77.5 133.4 -272.2
H17 -1.293 -0.954 0.561 -18.4 271.9 -148.8
H18 -0.288 1.885 -0.874 63.2 -255.3 129.7
H19 2.210 2.080 -0.957 -113.4 -274.6 66.0
H20 4.356 1.129 -1.028 -198.5 -81.0 21.8
H21 2.890 -2.800 -0.362 0.6 -126.3 30.6
H22 0.427 -1.963 -0.366 337.0 155.6 34.8

Bond to hydrogen, length, relaxed length, force on H away from its neighbour:
O3–H15 0.888 0.961 461.6
O4–H16 1.042 0.961 -311.5
C6–H17 1.209 1.080 -309.4
C7–H18 1.202 1.082 -291.8
C9–H19 1.219 1.082 -285.0
C10–H20 1.156 1.080 -210.2
C13–H21 1.046 1.079 126.7
C14–H22 1.284 1.082 -365.3